## Conformers (computed, gas phase, atoms numbered as in the SMILES, hydrogens last, ±0.1 kcal/mol)

### CN(C)[C@H](C#N)C[SiH3]

conformer: shape | relative energy (kcal/mol)
1: C1-N2-C4-C5 -67°; N2-C4-C7-Si8 -46° | 0.00
2: C1-N2-C4-C5 -65°; N2-C4-C7-Si8 -166° | 1.80
3: C1-N2-C4-C5 -175°; N2-C4-C7-Si8 46° | 2.83
4: C1-N2-C4-C5 67°; N2-C4-C7-Si8 -172° | 4.08
5: C1-N2-C4-C5 -180°; N2-C4-C7-Si8 173° | 4.20

### CN(C)[C@H](C#N)Cc1ccc([N+](=O)[O-])cc1

1: C1-N2-C4-C5 -65°; N2-C4-C7-C8 -166°; C4-C7-C8-C9 -92°; C10-C11-N12-O13 -2° | 0.00
2: C1-N2-C4-C5 53°; N2-C4-C7-C8 -64°; C4-C7-C8-C9 -90°; C10-C11-N12-O13 -179° | 0.46
3: C1-N2-C4-C5 56°; N2-C4-C7-C8 -58°; C4-C7-C8-C9 -71°; C10-C11-N12-O13 -1° | 0.56
4: C1-N2-C4-C5 62°; N2-C4-C7-C8 -59°; C4-C7-C8-C9 -9°; C10-C11-N12-O13 179° | 1.61
5: C1-N2-C4-C5 -83°; N2-C4-C7-C8 62°; C4-C7-C8-C9 -100°; C10-C11-N12-O13 -178° | 1.70

### CN(C)C[C@H](C#N)C1CCC1

1: C1-N2-C4-C5 -167°; N2-C4-C5-C6 -180°; C4-C5-C8-C9 172° | 0.00
2: C1-N2-C4-C5 164°; N2-C4-C5-C6 -60°; C4-C5-C8-C9 173° | 0.78
3: C1-N2-C4-C5 -165°; N2-C4-C5-C6 -180°; C4-C5-C8-C9 -78° | 1.02
4: C1-N2-C4-C5 -76°; N2-C4-C5-C6 -63°; C4-C5-C8-C9 -70° | 1.11
5: C1-N2-C4-C5 67°; N2-C4-C5-C6 -86°; C4-C5-C8-C9 -70° | 1.19

### CN(C)C[C@H](C#N)CC(=O)O

1: C1-N2-C4-C5 79°; N2-C4-C5-C6 178°; C4-C5-C8-C9 -80°; C5-C8-C9-O10 -39°; C8-C9-O11-H23 177° | 0.00
2: C1-N2-C4-C5 -167°; N2-C4-C5-C6 -179°; C4-C5-C8-C9 -165°; C5-C8-C9-O10 21°; C8-C9-O11-H23 -178° | 0.91
3: C1-N2-C4-C5 169°; N2-C4-C5-C6 86°; C4-C5-C8-C9 -54°; C5-C8-C9-O10 -101°; C8-C9-O11-H23 -9°; hydrogen bond O11-H···N2 1.82 Å | 1.22
4: C1-N2-C4-C5 158°; N2-C4-C5-C6 -68°; C4-C5-C8-C9 -73°; C5-C8-C9-O10 -15°; C8-C9-O11-H23 178° | 1.63
5: C1-N2-C4-C5 72°; N2-C4-C5-C6 175°; C4-C5-C8-C9 59°; C5-C8-C9-O10 2°; C8-C9-O11-H23 -179° | 1.68

### CN(C)C[C@H](C#N)c1ccc(C#N)cc1

1: C1-N2-C4-C5 -156°; N2-C4-C5-C6 -170°; C4-C5-C8-C9 -84° | 0.00
2: C1-N2-C4-C5 -78°; N2-C4-C5-C6 -62°; C4-C5-C8-C9 -80° | 0.37
3: C1-N2-C4-C5 110°; N2-C4-C5-C6 63°; C4-C5-C8-C9 -84° | 0.65
4: C1-N2-C4-C5 -110°; N2-C4-C5-C6 61°; C4-C5-C8-C9 -87° | 0.68
5: C1-N2-C4-C5 71°; N2-C4-C5-C6 -82°; C4-C5-C8-C9 94° | 0.95

### CN(C)C[C@H](C#N)c1ccc([N+](=O)[O-])cc1

1: C1-N2-C4-C5 80°; N2-C4-C5-C6 -171°; C4-C5-C8-C9 -86°; C10-C11-N12-O13 1° | 0.00
2: C1-N2-C4-C5 159°; N2-C4-C5-C6 -62°; C4-C5-C8-C9 -80°; C10-C11-N12-O13 -179° | 0.39
3: C1-N2-C4-C5 112°; N2-C4-C5-C6 63°; C4-C5-C8-C9 -85°; C10-C11-N12-O13 1° | 0.65
4: C1-N2-C4-C5 -114°; N2-C4-C5-C6 62°; C4-C5-C8-C9 -88°; C10-C11-N12-O13 1° | 0.66
5: C1-N2-C4-C5 65°; N2-C4-C5-C6 -76°; C4-C5-C8-C9 -82°; C10-C11-N12-O13 -2° | 1.22